Calculated proton affinities (gas phase, 298.15 K, machine-learned potential, ±0.4 kcal/mol):

O=C1CCC(F)O1

| ion formed | atom | proton affinity (kcal/mol) |
| --- | --- | --- |
| [OH+]=C1CCC(F)O1 | O | 192.3 |

O=C1CCC(O)O1

| ion formed | atom | proton affinity (kcal/mol) |
| --- | --- | --- |
| OC1CCC(=[OH+])O1 | O | 200.7 |
| O=C1CCC(O)[OH+]1 | O | 180.5 |

O=C1CCC(S)O1

| ion formed | atom | proton affinity (kcal/mol) |
| --- | --- | --- |
| [OH+]=C1CCC(S)O1 | O | 199.7 |
| O=C1CCC(S)[OH+]1 | O | 181.9 |
| O=C1CCC([SH2+])O1 | S | 180.8 |

O=C1CCC(c2ccccc2)O1

| ion formed | atom | proton affinity (kcal/mol) |
| --- | --- | --- |
| [OH+]=C1CCC(c2ccccc2)O1 | O | 205.3 |
| O=C1CCC(c2ccccc2)[OH+]1 | O | 187.6 |